**Computed conformers of C=CC/C=C\C(=C)N(C)C (isolated molecules, atoms numbered as in the SMILES, hydrogens last, machine-learned potential, ±0.4 kJ/mol)**

conformer	shape	energy above the lowest (kJ/mol)
1	C1-C2-C3-C4 -115°; C2-C3-C4-C5 -111°; C4-C5-C6-C7 52°; C5-C6-N8-C9 49°	0.00
2	C1-C2-C3-C4 -125°; C2-C3-C4-C5 111°; C4-C5-C6-C7 -50°; C5-C6-N8-C9 176°	0.53
3	C1-C2-C3-C4 -117°; C2-C3-C4-C5 -129°; C4-C5-C6-C7 -49°; C5-C6-N8-C9 176°	0.53
4	C1-C2-C3-C4 14°; C2-C3-C4-C5 -119°; C4-C5-C6-C7 -55°; C5-C6-N8-C9 -49°	0.73
5	C1-C2-C3-C4 122°; C2-C3-C4-C5 -130°; C4-C5-C6-C7 -49°; C5-C6-N8-C9 -50°	1.24